A distorted molecule, calculated positions (pm) and forces (nN, ±0.014). Atoms in the order of the SMILES, hydrogens last

C=C[C@H](S/C=C\c1ccco1)C(N)=O:

Energy above the relaxed shape: 813 zJ

C1: at (253.6, 286.5, 204.6); force (2.928, 5.735, 2.698)
C2: at (221.9, 170.6, 158.3); force (0.045, -6.828, -1.206)
C3: at (148.3, 154.0, 14.1); force (7.946, -10.133, 8.113)
S4: at (8.5, 73.5, 55.0); force (-5.936, -1.970, -1.866)
C5: at (-40.9, 48.5, -119.5); force (4.325, 5.874, 2.095)
C6: at (-138.2, -24.1, -157.0); force (-7.904, -6.386, -3.047)
C7: at (-233.6, -111.3, -76.9); force (5.602, 4.920, -17.871)
C8: at (-246.3, -120.9, 41.7); force (-5.632, -6.531, 19.732)
C9: at (-335.0, -229.6, 77.7); force (-6.532, -4.958, -6.612)
C10: at (-383.8, -275.4, -58.1); force (3.378, 2.826, 6.452)
O11: at (-313.2, -194.8, -139.6); force (-1.689, -2.691, -6.545)
C12: at (243.4, 62.8, -66.6); force (3.012, 0.850, -2.179)
N13: at (253.7, -77.1, -45.3); force (-4.448, 12.749, 4.198)
O14: at (316.1, 123.4, -145.1); force (-0.650, -1.547, 0.509)
H15: at (248.0, 379.0, 145.8); force (-0.842, -0.721, 0.200)
H16: at (306.7, 306.1, 302.5); force (-1.169, -1.154, -1.846)
H17: at (257.3, 74.3, 219.7); force (-2.076, 3.170, -2.553)
H18: at (146.4, 244.6, -16.1); force (-0.708, 9.307, -4.619)
H19: at (-2.9, 120.1, -201.0); force (0.228, -1.847, 2.737)
H20: at (-156.3, -29.3, -265.2); force (-0.229, 0.149, 0.681)
H21: at (-218.0, -81.3, 127.5); force (3.828, 4.491, 4.534)
H22: at (-392.8, -275.8, 164.4); force (2.606, 2.110, -1.160)
H23: at (-449.2, -352.4, -105.7); force (1.275, 1.630, 1.121)
H24: at (183.3, -103.8, 12.7); force (-3.010, -3.376, 2.382)
H25: at (308.3, -122.2, -101.6); force (5.653, -5.668, -5.953)